# Computed bond strengths (isolated molecules, 298.15 K, ±0.5 kcal/mol)

## CCCC=Cc1cccc(C=O)c1

bond,radicals formed,bond dissociation enthalpy (kcal/mol)
C-C,[CH3] + [CH2]CC=Cc1cccc(C=O)c1,89.9
C-C,[CH2]C + [CH2]C=Cc1cccc(C=O)c1,70.0
C-C,[CH2]CC + [CH]=Cc1cccc(C=O)c1,101.0
C-C,[CH]=CCCC + O=Cc1c[c]ccc1,117.0
C-C,CCCC=Cc1c[c]ccc1 + [CH]=O,99.1
C-H,[CH2]CCC=Cc1cccc(C=O)c1 + [H],101.8
C-H,C[CH]CC=Cc1cccc(C=O)c1 + [H],98.9
C-H,CC[CH]C=Cc1cccc(C=O)c1 + [H],81.3
C-H,CCC[C]=Cc1cccc(C=O)c1 + [H],107.8
C-H,CCCC=[C]c1cccc(C=O)c1 + [H],104.1
C-H,CCCC=Cc1[c]ccc(C=O)c1 + [H],113.0
C-H,CCCC=Cc1c[c]cc(C=O)c1 + [H],112.9
C-H,CCCC=Cc1cc[c]c(C=O)c1 + [H],113.7
C-H,CCCC=Cc1cccc([C]=O)c1 + [H],90.9
C-H,CCCC=Cc1[c]c(C=O)ccc1 + [H],112.7

## O=Cc1cccc(Cl)c1

bond,radicals formed,bond dissociation enthalpy (kcal/mol)
C-C,[CH]=O + Clc1c[c]ccc1,98.4
C-Cl,O=Cc1c[c]ccc1 + [Cl],96.4
C-H,O=[C]c1cccc(Cl)c1 + [H],91.1
C-H,O=Cc1[c]ccc(Cl)c1 + [H],115.7
C-H,O=Cc1c[c]cc(Cl)c1 + [H],113.1
C-H,O=Cc1cc[c]c(Cl)c1 + [H],114.6
C-H,O=Cc1[c]c(Cl)ccc1 + [H],115.2